Conformers, computed (isolated molecules, atoms numbered as in the SMILES, hydrogens last, machine-learned potential, ±0.004 eV):

CP(C)c1ccc(OC(F)(F)F)cc1

conformer,shape,ΔE (eV)
1,C1-P2-C4-C5 -49°; C6-C7-O8-C9 -180°; C7-O8-C9-F10 -61°,0.000
2,C1-P2-C4-C5 -50°; C6-C7-O8-C9 0°; C7-O8-C9-F10 180°,0.003
3,C1-P2-C4-C5 -137°; C6-C7-O8-C9 180°; C7-O8-C9-F10 180°,0.031

CP(C)c1ccc(S)cc1

conformer,shape,ΔE (eV)
1,C1-P2-C4-C5 -127°; C6-C7-S8-H19 4°,0.000
2,C1-P2-C4-C5 -126°; C6-C7-S8-H19 -180°,0.002

CS(=O)(=O)c1ccc(C(N)=O)cc1

conformer,shape,ΔE (eV)
1,C1-S2-C5-C6 -85°; C7-C8-C9-N10 -158°; C8-C9-N10-H19 21°,0.000
2,C1-S2-C5-C6 -94°; C7-C8-C9-N10 20°; C8-C9-N10-H19 173°,0.010